Bond lengths and angles of CS[C@H]1C[N@@]1S (calculated, isolated molecules, atoms numbered as in the SMILES, hydrogens last):

{"bond": "C1-S2", "length_angstrom": 1.804}
{"bond": "S2-C3", "length_angstrom": 1.766}
{"bond": "C3-C4", "length_angstrom": 1.489}
{"bond": "C4-N5", "length_angstrom": 1.456}
{"bond": "N5-S6", "length_angstrom": 1.704}
{"bond": "N5-C3", "length_angstrom": 1.471}

{"angle": "C1-S2-C3", "value_degrees": 98.5}
{"angle": "S2-C3-C4", "value_degrees": 117.5}
{"angle": "S2-C3-N5", "value_degrees": 122.9}
{"angle": "C4-C3-N5", "value_degrees": 58.9}
{"angle": "C3-C4-N5", "value_degrees": 59.9}
{"angle": "C4-N5-S6", "value_degrees": 120.2}
{"angle": "C4-N5-C3", "value_degrees": 61.1}
{"angle": "S6-N5-C3", "value_degrees": 122.2}